Reaction enthalpies from bond strengths (calculated, isolated molecules, 298.15 K, bond dissociation enthalpies in kcal/mol, ±0.5 kcal/mol):

COCOCCCl + Br → ClCCOCOCBr + [H][H]
Broken: C-H in COCOCCCl 97.6, Br-H in Br 87.2
Formed: C-Br in ClCCOCOCBr 70.1, H-H in [H][H] 104.1
ΔH = 184.8 - 174.2 = 10.6 kcal/mol